Conformers (computed, gas phase, atoms numbered as in the SMILES, hydrogens last, ±0.1 kcal/mol)

CC[C@H](C)CC#N

conformer: shape | relative energy (kcal/mol)
- 1: C1-C2-C3-C4 -178°; C2-C3-C5-C6 59° | 0.00
- 2: C1-C2-C3-C4 -63°; C2-C3-C5-C6 63° | 0.32
- 3: C1-C2-C3-C4 -62°; C2-C3-C5-C6 -175° | 0.34
- 4: C1-C2-C3-C4 -173°; C2-C3-C5-C6 -176° | 0.43
- 5: C1-C2-C3-C4 63°; C2-C3-C5-C6 -56° | 0.84

CC[C@H](C)N(C)C

- 1: C1-C2-C3-C4 -177°; C2-C3-N5-C6 70° | 0.00
- 2: C1-C2-C3-C4 -63°; C2-C3-N5-C6 -160° | 0.66
- 3: C1-C2-C3-C4 -65°; C2-C3-N5-C6 57° | 0.76
- 4: C1-C2-C3-C4 -174°; C2-C3-N5-C6 -87° | 2.14
- 5: C1-C2-C3-C4 -132°; C2-C3-N5-C6 179° | 2.43

CC[C@H](C)NC(C)=O

- 1: C1-C2-C3-C4 -176°; C2-C3-N5-C6 -101°; C3-N5-C6-C7 178° | 0.00
- 2: C1-C2-C3-C4 -173°; C2-C3-N5-C6 -154°; C3-N5-C6-C7 -175° | 0.07
- 3: C1-C2-C3-C4 -66°; C2-C3-N5-C6 -78°; C3-N5-C6-C7 177° | 0.22
- 4: C1-C2-C3-C4 -61°; C2-C3-N5-C6 -158°; C3-N5-C6-C7 -176° | 0.38
- 5: C1-C2-C3-C4 60°; C2-C3-N5-C6 -154°; C3-N5-C6-C7 -175° | 1.06

CC[C@H](C)S

- 1: C1-C2-C3-C4 -173°; C2-C3-S5-H15 66° | 0.00
- 2: C1-C2-C3-C4 -61°; C2-C3-S5-H15 63° | 0.41
- 3: C1-C2-C3-C4 -63°; C2-C3-S5-H15 179° | 0.50
- 4: C1-C2-C3-C4 61°; C2-C3-S5-H15 74° | 0.69
- 5: C1-C2-C3-C4 60°; C2-C3-S5-H15 -174° | 1.05

CC[C@H](C)S(C)(=O)=O

- 1: C1-C2-C3-C4 -65°; C2-C3-S5-C6 64° | 0.00
- 2: C1-C2-C3-C4 -66°; C2-C3-S5-C6 -173° | 0.05
- 3: C1-C2-C3-C4 -171°; C2-C3-S5-C6 174° | 0.84
- 4: C1-C2-C3-C4 58°; C2-C3-S5-C6 -51° | 1.06
- 5: C1-C2-C3-C4 64°; C2-C3-S5-C6 86° | 1.65

CC[C@H](C)[S@@](C)=O

- 1: C1-C2-C3-C4 -71°; C2-C3-S5-C6 -167° | 0.00
- 2: C1-C2-C3-C4 56°; C2-C3-S5-C6 -163° | 0.15
- 3: C1-C2-C3-C4 -177°; C2-C3-S5-C6 65° | 0.61
- 4: C1-C2-C3-C4 -66°; C2-C3-S5-C6 -70° | 0.76
- 5: C1-C2-C3-C4 -171°; C2-C3-S5-C6 -94° | 1.84